## Bond dissociation enthalpies (computed, gas phase, 298.15 K, some bonds left out, ±2 kJ/mol)

### CCc1cccc2ccc(SC)cc12

| bond | radicals formed | bond dissociation enthalpy (kJ/mol) |
| --- | --- | --- |
| C-S | CCc1cccc2ccc([S])cc12 + [CH3] | 279 |
| C-C | [CH3] + [CH2]c1cccc2ccc(SC)cc12 | 319 |
| C-H | C[CH]c1cccc2ccc(SC)cc12 + [H] | 363 |
| C-S | CCc1cccc2cc[c]cc12 + C[S] | 365 |
| C-H | [CH2]Sc1ccc2cccc(CC)c2c1 + [H] | 394 |
| C-H | [CH2]Cc1cccc2ccc(SC)cc12 + [H] | 423 |
| C-C | [CH2]C + CSc1ccc2ccc[c]c2c1 | 428 |
| C-H | CCc1cccc2ccc(SC)[c]c12 + [H] | 466 |
| C-H | CCc1[c]ccc2ccc(SC)cc12 + [H] | 470 |
| C-H | CCc1c[c]cc2ccc(SC)cc12 + [H] | 472 |
| C-H | CCc1cccc2[c]cc(SC)cc12 + [H] | 472 |
| C-H | CCc1cc[c]c2ccc(SC)cc12 + [H] | 474 |
| C-H | CCc1cccc2c[c]c(SC)cc12 + [H] | 474 |

### NCNCS

| bond | radicals formed | bond dissociation enthalpy (kJ/mol) |
| --- | --- | --- |
| C-S | [CH2]NCN + [SH] | 288 |
| C-N | [NH]CN + [CH2]S | 324 |
| C-N | [CH2]N + [NH]CS | 331 |
| C-N | [NH2] + [CH2]NCS | 338 |
| S-H | NCNC[S] + [H] | 364 |
| C-H | NCN[CH]S + [H] | 379 |
| C-H | N[CH]NCS + [H] | 382 |
| N-H | NC[N]CS + [H] | 399 |
| N-H | [NH]CNCS + [H] | 423 |

### C=CC[SiH2]CC=C

| bond | radicals formed | bond dissociation enthalpy (kJ/mol) |
| --- | --- | --- |
| C-Si | [CH2]C=C + C=CC[SiH2] | 315 |
| C-H | C=C[CH][SiH2]CC=C + [H] | 364 |
| Si-H | C=CC[SiH]CC=C + [H] | 389 |
| C-C | [CH]=C + [CH2][SiH2]CC=C | 415 |
| C-H | C=[C]C[SiH2]CC=C + [H] | 447 |
| C-H | [CH]=CC[SiH2]CC=C + [H] | 466 |

### O=C(O)Cc1ccnc(C(F)(F)F)n1

| bond | radicals formed | bond dissociation enthalpy (kJ/mol) |
| --- | --- | --- |
| C-C | O=[C]O + [CH2]c1ccnc(C(F)(F)F)n1 | 340 |
| C-H | O=C(O)[CH]c1ccnc(C(F)(F)F)n1 + [H] | 367 |
| C-C | [CH2]C(=O)O + FC(F)(F)c1n[c]ccn1 | 400 |
| C-C | O=C(O)Cc1ccn[c]n1 + F[C](F)F | 433 |
| C-H | O=C(O)Cc1c[c]nc(C(F)(F)F)n1 + [H] | 453 |
| C-O | O=[C]Cc1ccnc(C(F)(F)F)n1 + [OH] | 458 |
| O-H | [O]C(=O)Cc1ccnc(C(F)(F)F)n1 + [H] | 464 |
| C-H | O=C(O)Cc1[c]cnc(C(F)(F)F)n1 + [H] | 482 |
| C-F | O=C(O)Cc1ccnc([C](F)F)n1 + [F] | 493 |

### CC(=O)NC1CNc2cc3ccccc3cc21

| bond | radicals formed | bond dissociation enthalpy (kJ/mol) |
| --- | --- | --- |
| C-H | CC(=O)N[C]1CNc2cc3ccccc3cc21 + [H] | 338 |
| C-N | CC([NH])=O + [CH]1CNc2cc3ccccc3cc21 | 342 |
| N-H | CC(=O)NC1C[N]c2cc3ccccc3cc21 + [H] | 357 |
| C-C | [CH3] + O=[C]NC1CNc2cc3ccccc3cc21 | 370 |
| C-H | CC(=O)NC1[CH]Nc2cc3ccccc3cc21 + [H] | 382 |
| C-N | C[C]=O + [NH]C1CNc2cc3ccccc3cc21 | 406 |
| C-H | [CH2]C(=O)NC1CNc2cc3ccccc3cc21 + [H] | 412 |
| N-H | CC(=O)[N]C1CNc2cc3ccccc3cc21 + [H] | 450 |
| C-H | CC(=O)NC1CNc2cc3c[c]ccc3cc21 + [H] | 471 |
| C-H | CC(=O)NC1CNc2cc3ccc[c]c3cc21 + [H] | 472 |
| C-H | CC(=O)NC1CNc2cc3[c]cccc3cc21 + [H] | 473 |
| C-H | CC(=O)NC1CNc2cc3cc[c]cc3cc21 + [H] | 473 |
| C-H | CC(=O)NC1CNc2cc3ccccc3[c]c21 + [H] | 474 |
| C-H | CC(=O)NC1CNc2[c]c3ccccc3cc21 + [H] | 478 |

### C=COC(Br)C=CCCl

| bond | radicals formed | bond dissociation enthalpy (kJ/mol) |
| --- | --- | --- |
| C-O | C=C[O] + ClCC=C[CH]Br | 218 |
| C-Br | C=CO[CH]C=CCCl + [Br] | 225 |
| C-Cl | [CH2]C=CC(Br)OC=C + [Cl] | 286 |
| C-H | C=COC(Br)C=C[CH]Cl + [H] | 352 |
| C-H | C=CO[C](Br)C=CCCl + [H] | 359 |
| C-C | [CH]=CC(Br)OC=C + [CH2]Cl | 419 |
| C-C | C=CO[CH]Br + [CH]=CCCl | 421 |
| C-H | C=COC(Br)C=[C]CCl + [H] | 459 |
| C-H | C=[C]OC(Br)C=CCCl + [H] | 463 |
| C-H | C=COC(Br)[C]=CCCl + [H] | 471 |
| C-H | [CH]=COC(Br)C=CCCl + [H] | 473 |